**Vibrations (calculated, isolated molecules, harmonic)**

N=C(N)COc1ccccc1, C8H10N2O

Harmonic vibrations (cm^-1): 48, 63, 85, 196, 266, 305, 387, 420, 443, 482, 509, 517, 523, 567, 618, 658, 706, 768, 799, 842, 858, 896, 910, 983, 999, 1014, 1039, 1048, 1085, 1108, 1124, 1152, 1171, 1200, 1250, 1290, 1332, 1363, 1383, 1445, 1491, 1501, 1534, 1635, 1641, 1654, 1722, 3078, 3136, 3185, 3192, 3204, 3211, 3215, 3458, 3577, 3696
Zero-point energy: 454.5 kJ/mol
Entropy at 298.15 K (vibrations below 60 cm^-1 counted as 60): 408.8 J/(mol K)
Rotational constants (GHz): 2.399, 0.698, 0.622

CC(C)CC(=N)O, C5H11NO

Harmonic vibrations (cm^-1): 39, 79, 171, 233, 258, 321, 370, 414, 430, 554, 602, 697, 841, 855, 894, 908, 936, 982, 985, 1096, 1131, 1157, 1203, 1244, 1278, 1309, 1372, 1376, 1410, 1427, 1452, 1488, 1495, 1503, 1512, 1516, 1728, 3023, 3029, 3034, 3052, 3101, 3105, 3110, 3114, 3121, 3520, 3763
Zero-point energy: 420.1 kJ/mol
Entropy at 298.15 K (vibrations below 60 cm^-1 counted as 60): 371.3 J/(mol K)
Rotational constants (GHz): 4.605, 1.599, 1.440

CCCC(=N)O, C4H9NO

Harmonic vibrations (cm^-1): 59, 92, 188, 247, 333, 430, 547, 585, 687, 754, 853, 882, 892, 935, 1066, 1097, 1128, 1130, 1251, 1279, 1307, 1333, 1394, 1420, 1448, 1484, 1504, 1509, 1518, 1732, 3036, 3041, 3052, 3086, 3102, 3118, 3120, 3532, 3774
Zero-point energy: 346.6 kJ/mol
Entropy at 298.15 K (vibrations below 60 cm^-1 counted as 60): 347.6 J/(mol K)
Rotational constants (GHz): 8.129, 1.877, 1.659

COCC(=N)O, C3H7NO2

Harmonic vibrations (cm^-1): 80, 112, 197, 233, 379, 451, 492, 604, 607, 892, 912, 1023, 1052, 1112, 1178, 1189, 1234, 1260, 1262, 1369, 1476, 1493, 1502, 1504, 1521, 1756, 2997, 3005, 3034, 3064, 3151, 3519, 3780
Zero-point energy: 283.8 kJ/mol
Entropy at 298.15 K (vibrations below 60 cm^-1 counted as 60): 340.6 J/(mol K)
Rotational constants (GHz): 9.350, 2.032, 1.705

C[Si](C)(C)CC(=N)O, C5H13NOSi

Harmonic vibrations (cm^-1): 19, 70, 112, 147, 162, 168, 175, 181, 220, 223, 260, 423, 514, 576, 606, 663, 680, 683, 700, 718, 724, 794, 821, 844, 870, 880, 885, 910, 1093, 1136, 1178, 1272, 1290, 1292, 1299, 1427, 1456, 1457, 1461, 1462, 1470, 1472, 1478, 1717, 3026, 3028, 3032, 3053, 3108, 3111, 3112, 3113, 3114, 3115, 3123, 3528, 3771
Zero-point energy: 461.9 kJ/mol
Entropy at 298.15 K (vibrations below 60 cm^-1 counted as 60): 441.1 J/(mol K)
Rotational constants (GHz): 2.437, 1.092, 1.004

N#CCC(=N)O, C3H4N2O

Harmonic vibrations (cm^-1): 78, 152, 348, 382, 480, 495, 604, 622, 870, 878, 967, 981, 1107, 1233, 1246, 1322, 1453, 1462, 1749, 2310, 3075, 3120, 3523, 3778
Zero-point energy: 192.8 kJ/mol
Entropy at 298.15 K (vibrations below 60 cm^-1 counted as 60): 323.8 J/(mol K)
Rotational constants (GHz): 9.735, 2.310, 1.889